**Bond lengths and angles (calculated, isolated molecules, atoms numbered as in the SMILES, hydrogens last)**

COCc1ccc(CC(C)=O)o1

bond	length (Å)
C1-O2	1.412
O2-C3	1.414
C3-C4	1.485
C4:C5	1.357
C5:C6	1.432
C6:C7	1.357
C7-C8	1.486
C8-C9	1.527
C9-C10	1.504
C9=O11	1.210
C7:O12	1.363
O12:C4	1.366

angle	value (degrees)
C1-O2-C3	112.4
O2-C3-C4	113.4
C3-C4-C5	133.6
C3-C4-O12	116.6
C5-C4-O12	109.8
C4-C5-C6	106.5
C5-C6-C7	106.2
C6-C7-C8	133.0
C6-C7-O12	110.1
C8-C7-O12	116.9
C7-C8-C9	111.9
C8-C9-C10	117.0
C8-C9-O11	120.4
C10-C9-O11	122.5

COCc1ccc(CN)o1

bond	length (Å)
C1-O2	1.411
O2-C3	1.415
C3-C4	1.485
C4:C5	1.357
C5:C6	1.433
C6:C7	1.358
C7-C8	1.489
C8-N9	1.462
C7:O10	1.363
O10:C4	1.365

angle	value (degrees)
C1-O2-C3	112.4
O2-C3-C4	113.6
C3-C4-C5	133.2
C3-C4-O10	116.8
C5-C4-O10	109.9
C4-C5-C6	106.4
C5-C6-C7	106.3
C6-C7-C8	133.8
C6-C7-O10	110.0
C8-C7-O10	116.2
C7-C8-N9	115.2
C7-O10-C4	107.4

COCc1ccc(F)o1

bond	length (Å)
C1-O2	1.411
O2-C3	1.413
C3-C4	1.484
C4:C5	1.355
C5:C6	1.438
C6:C7	1.348
C7-F8	1.311
C7:O9	1.336
O9:C4	1.379

angle	value (degrees)
C1-O2-C3	112.6
O2-C3-C4	114.0
C3-C4-C5	133.7
C3-C4-O9	116.7
C5-C4-O9	109.5
C4-C5-C6	107.3
C5-C6-C7	103.8
C6-C7-F8	131.7
C6-C7-O9	113.6
F8-C7-O9	114.7
C7-O9-C4	105.7

COCc1ccc(S)o1

bond	length (Å)
C1-O2	1.411
O2-C3	1.412
C3-C4	1.487
C4:C5	1.359
C5:C6	1.429
C6:C7	1.360
C7-S8	1.739
C7:O9	1.365
O9:C4	1.362

angle	value (degrees)
C1-O2-C3	112.5
O2-C3-C4	113.6
C3-C4-C5	133.0
C3-C4-O9	116.8
C5-C4-O9	110.2
C4-C5-C6	106.5
C5-C6-C7	106.1
C6-C7-S8	131.0
C6-C7-O9	110.3
S8-C7-O9	118.5
C7-O9-C4	106.9